Conformers (calculated, isolated molecules, atoms numbered as in the SMILES, hydrogens last, ±0.4 kJ/mol):

CO[C@H]1CC[C@@](C#N)(C(C)=O)[C@H](S(N)(=O)=O)C1

conformer	shape	energy above the lowest (kJ/mol)
1	C1-O2-C3-C4 172°; C5-C6-C9-C10 -107°; C6-C12-S13-N14 -83°; C12-S13-N14-H30 99°; O2 on C3 axial; C7 on C6 axial; C9 on C6 equatorial; S13 on C12 equatorial	0.00
2	C1-O2-C3-C4 164°; C5-C6-C9-C10 -95°; C6-C12-S13-N14 102°; C12-S13-N14-H30 -55°; O2 on C3 axial; C7 on C6 axial; C9 on C6 equatorial; S13 on C12 equatorial; hydrogen bond N14-H···O11 2.20 Å	4.83
3	C1-O2-C3-C4 70°; C5-C6-C9-C10 -109°; C6-C12-S13-N14 154°; C12-S13-N14-H30 -102°; O2 on C3 axial; C7 on C6 axial; C9 on C6 equatorial; S13 on C12 equatorial	6.13
4	C1-O2-C3-C4 73°; C5-C6-C9-C10 -97°; C6-C12-S13-N14 35°; C12-S13-N14-H30 -137°; O2 on C3 axial; C7 on C6 axial; C9 on C6 equatorial; S13 on C12 equatorial	11.50
5	C1-O2-C3-C4 170°; C5-C6-C9-C10 51°; C6-C12-S13-N14 -54°; C12-S13-N14-H30 -125°; O2 on C3 axial; C7 on C6 axial; C9 on C6 equatorial; S13 on C12 equatorial	12.72

CO[C@H]1CC[C@@](C#N)(C(C)=O)[C@@H](S(N)(=O)=O)C1

conformer	shape	energy above the lowest (kJ/mol)
1	C1-O2-C3-C4 167°; C5-C6-C9-C10 -87°; C6-C12-S13-N14 102°; C12-S13-N14-H30 -88°; O2 on C3 equatorial; C7 on C6 equatorial; C9 on C6 axial; S13 on C12 equatorial	0.00
2	C1-O2-C3-C4 72°; C5-C6-C9-C10 -106°; C6-C12-S13-N14 -88°; C12-S13-N14-H30 -134°; O2 on C3 equatorial; C7 on C6 equatorial; C9 on C6 axial; S13 on C12 equatorial	0.63
3	C1-O2-C3-C4 78°; C5-C6-C9-C10 -87°; C6-C12-S13-N14 103°; C12-S13-N14-H30 -89°; O2 on C3 equatorial; C7 on C6 equatorial; C9 on C6 axial; S13 on C12 equatorial	1.07
4	C1-O2-C3-C4 -66°; C5-C6-C9-C10 -106°; C6-C12-S13-N14 -88°; C12-S13-N14-H30 96°; O2 on C3 equatorial; C7 on C6 equatorial; C9 on C6 axial; S13 on C12 equatorial	5.02
5	C1-O2-C3-C4 164°; C5-C6-C9-C10 -132°; C6-C12-S13-N14 -170°; C12-S13-N14-H30 -117°; O2 on C3 equatorial; C7 on C6 equatorial; C9 on C6 axial; S13 on C12 equatorial	5.22

CO[C@H]1CC[C@H](C(=O)Cc2cc3ccccc3cn2)C1

conformer	shape	energy above the lowest (kJ/mol)
1	C1-O2-C3-C4 170°; C5-C6-C7-O8 -83°; C6-C7-C9-C10 -57°; C7-C9-C10-C11 -91°	0.00
2	C1-O2-C3-C4 77°; C5-C6-C7-O8 -104°; C6-C7-C9-C10 -128°; C7-C9-C10-C11 -84°	0.97
3	C1-O2-C3-C4 168°; C5-C6-C7-O8 -104°; C6-C7-C9-C10 -130°; C7-C9-C10-C11 -91°	1.33
4	C1-O2-C3-C4 175°; C5-C6-C7-O8 -15°; C6-C7-C9-C10 -75°; C7-C9-C10-C11 -88°	1.45
5	C1-O2-C3-C4 74°; C5-C6-C7-O8 -14°; C6-C7-C9-C10 -76°; C7-C9-C10-C11 -84°	1.65

CO[C@H]1CC[C@H](C(=O)O)[C@H](S)[C@@H]1CCCc1ccccc1

conformer	shape	energy above the lowest (kJ/mol)
1	C1-O2-C3-C4 74°; C5-C6-C7-O8 -147°; C6-C7-O9-H31 177°; C6-C10-S11-H33 75°; C10-C12-C13-C14 51°; O2 on C3 equatorial; C7 on C6 equatorial; S11 on C10 axial; C13 on C12 equatorial	0.00
2	C1-O2-C3-C4 79°; C5-C6-C7-O8 2°; C6-C7-O9-H31 179°; C6-C10-S11-H33 -65°; C10-C12-C13-C14 55°; O2 on C3 equatorial; C7 on C6 equatorial; S11 on C10 axial; C13 on C12 equatorial	0.62
3	C1-O2-C3-C4 75°; C5-C6-C7-O8 8°; C6-C7-O9-H31 -178°; C6-C10-S11-H33 72°; C10-C12-C13-C14 54°; O2 on C3 equatorial; C7 on C6 equatorial; S11 on C10 axial; C13 on C12 equatorial	0.93
4	C1-O2-C3-C4 73°; C5-C6-C7-O8 -1°; C6-C7-O9-H31 179°; C6-C10-S11-H33 -59°; C10-C12-C13-C14 144°; O2 on C3 equatorial; C7 on C6 equatorial; S11 on C10 axial; C13 on C12 equatorial	4.16
5	C1-O2-C3-C4 74°; C5-C6-C7-O8 -143°; C6-C7-O9-H31 177°; C6-C10-S11-H33 73°; C10-C12-C13-C14 60°; O2 on C3 equatorial; C7 on C6 equatorial; S11 on C10 axial; C13 on C12 equatorial	8.16